# Calculated conformers (gas phase, atoms numbered as in the SMILES, hydrogens last, ±0.1 kcal/mol)

## CCc1[nH]ccc1Sc1ncsn1

{"conformer": "1", "shape": "C1-C2-C3-N4 -71°; C6-C7-S8-C9 95°; C7-S8-C9-N10 -176°", "delta_e_kcal_per_mol": 0.00}
{"conformer": "2", "shape": "C1-C2-C3-N4 -75°; C6-C7-S8-C9 92°; C7-S8-C9-N10 10°", "delta_e_kcal_per_mol": 1.07}
{"conformer": "3", "shape": "C1-C2-C3-N4 78°; C6-C7-S8-C9 94°; C7-S8-C9-N10 12°", "delta_e_kcal_per_mol": 1.59}

## CC(C)[C@H]1[C@H](O)C[C@@H](N(C)C)N1C#N

{"conformer": "1", "shape": "C1-C2-C4-C5 61°; C4-C5-O6-H24 70°; C7-C8-N9-C10 58°", "delta_e_kcal_per_mol": 0.00}
{"conformer": "2", "shape": "C1-C2-C4-C5 71°; C4-C5-O6-H24 61°; C7-C8-N9-C10 69°", "delta_e_kcal_per_mol": 0.18}
{"conformer": "3", "shape": "C1-C2-C4-C5 -56°; C4-C5-O6-H24 -176°; C7-C8-N9-C10 69°", "delta_e_kcal_per_mol": 0.18}
{"conformer": "4", "shape": "C1-C2-C4-C5 -177°; C4-C5-O6-H24 173°; C7-C8-N9-C10 57°", "delta_e_kcal_per_mol": 0.66}
{"conformer": "5", "shape": "C1-C2-C4-C5 58°; C4-C5-O6-H24 71°; C7-C8-N9-C10 -68°", "delta_e_kcal_per_mol": 1.20}

## CSC/C=C/C(C)(C)C

{"conformer": "1", "shape": "C1-S2-C3-C4 65°; S2-C3-C4-C5 -114°; C4-C5-C6-C7 -122°", "delta_e_kcal_per_mol": 0.00}
{"conformer": "2", "shape": "C1-S2-C3-C4 -170°; S2-C3-C4-C5 -113°; C4-C5-C6-C7 -1°", "delta_e_kcal_per_mol": 1.58}
{"conformer": "3", "shape": "C1-S2-C3-C4 -70°; S2-C3-C4-C5 -114°; C4-C5-C6-C7 0°", "delta_e_kcal_per_mol": 1.82}
{"conformer": "4", "shape": "C1-S2-C3-C4 -179°; S2-C3-C4-C5 0°; C4-C5-C6-C7 -121°", "delta_e_kcal_per_mol": 2.65}

## CCNC(=O)[C@H]1C[C@H](S)C[C@@H]([C@](CC)(C(C)=O)c2nccnn2)C1

{"conformer": "1", "shape": "C1-C2-N3-C4 -80°; C2-N3-C4-O5 -5°; N3-C4-C6-C7 130°; C7-C8-S9-H35 -70°; C10-C11-C12-C13 -169°; C4 on C6 equatorial; S9 on C8 axial; C12 on C11 equatorial", "delta_e_kcal_per_mol": 0.00}
{"conformer": "2", "shape": "C1-C2-N3-C4 81°; C2-N3-C4-O5 1°; N3-C4-C6-C7 128°; C7-C8-S9-H35 174°; C10-C11-C12-C13 81°; C4 on C6 equatorial; S9 on C8 axial; C12 on C11 equatorial", "delta_e_kcal_per_mol": 0.15}
{"conformer": "3", "shape": "C1-C2-N3-C4 -150°; C2-N3-C4-O5 2°; N3-C4-C6-C7 -120°; C7-C8-S9-H35 178°; C10-C11-C12-C13 -63°; C4 on C6 equatorial; S9 on C8 axial; C12 on C11 equatorial", "delta_e_kcal_per_mol": 0.65}
{"conformer": "4", "shape": "C1-C2-N3-C4 -81°; C2-N3-C4-O5 -3°; N3-C4-C6-C7 -126°; C7-C8-S9-H35 -148°; C10-C11-C12-C13 -171°; C4 on C6 equatorial; S9 on C8 axial; C12 on C11 equatorial", "delta_e_kcal_per_mol": 0.80}

## CCNC(=O)[C@H]1C[C@H](S)C[C@@H]([C@@](CC)(C(C)=O)c2nccnn2)C1

{"conformer": "1", "shape": "C1-C2-N3-C4 -81°; C2-N3-C4-O5 -4°; N3-C4-C6-C7 122°; C7-C8-S9-H35 -150°; C10-C11-C12-C13 175°; C4 on C6 equatorial; S9 on C8 axial; C12 on C11 equatorial", "delta_e_kcal_per_mol": 0.00}
{"conformer": "2", "shape": "C1-C2-N3-C4 -83°; C2-N3-C4-O5 -3°; N3-C4-C6-C7 109°; C7-C8-S9-H35 68°; C10-C11-C12-C13 -63°; C4 on C6 equatorial; S9 on C8 axial; C12 on C11 equatorial", "delta_e_kcal_per_mol": 1.27}
{"conformer": "3", "shape": "C1-C2-N3-C4 131°; C2-N3-C4-O5 -4°; N3-C4-C6-C7 141°; C7-C8-S9-H35 65°; C10-C11-C12-C13 81°; C4 on C6 equatorial; S9 on C8 axial; C12 on C11 equatorial", "delta_e_kcal_per_mol": 3.05}
{"conformer": "4", "shape": "C1-C2-N3-C4 78°; C2-N3-C4-O5 8°; N3-C4-C6-C7 96°; C7-C8-S9-H35 -73°; C10-C11-C12-C13 -53°; C4 on C6 equatorial; S9 on C8 axial; C12 on C11 equatorial", "delta_e_kcal_per_mol": 4.45}
{"conformer": "5", "shape": "C1-C2-N3-C4 -81°; C2-N3-C4-O5 -2°; N3-C4-C6-C7 109°; C7-C8-S9-H35 -143°; C10-C11-C12-C13 46°; C4 on C6 equatorial; S9 on C8 axial; C12 on C11 equatorial", "delta_e_kcal_per_mol": 4.49}

## NC[C@H](NBr)C(=O)O

{"conformer": "1", "shape": "H9-N1-C2-C3 83°; N1-C2-C3-N4 55°; C2-C3-N4-Br5 76°; C2-C3-C6-O7 -32°; C3-C6-O8-H15 -6°", "delta_e_kcal_per_mol": 0.00}
{"conformer": "2", "shape": "H9-N1-C2-C3 164°; N1-C2-C3-N4 -60°; C2-C3-N4-Br5 155°; C2-C3-C6-O7 -76°; C3-C6-O8-H15 4°; hydrogen bond N4-H···N1 2.25 Å", "delta_e_kcal_per_mol": 1.12}
{"conformer": "3", "shape": "H9-N1-C2-C3 52°; N1-C2-C3-N4 -64°; C2-C3-N4-Br5 167°; C2-C3-C6-O7 93°; C3-C6-O8-H15 177°", "delta_e_kcal_per_mol": 1.46}
{"conformer": "4", "shape": "H9-N1-C2-C3 -88°; N1-C2-C3-N4 -54°; C2-C3-N4-Br5 -59°; C2-C3-C6-O7 -24°; C3-C6-O8-H15 -7°", "delta_e_kcal_per_mol": 2.40}
{"conformer": "5", "shape": "H9-N1-C2-C3 -170°; N1-C2-C3-N4 175°; C2-C3-N4-Br5 174°; C2-C3-C6-O7 73°; C3-C6-O8-H15 178°", "delta_e_kcal_per_mol": 2.88}